Computed enthalpies of homolysis (isolated molecules, 298.15 K, some bonds left out, machine-learned potential, ±2 kJ/mol)

NC(=O)CC=CCC=O

bond,radicals formed,enthalpy of homolysis (kJ/mol)
C-N,[NH2] + O=[C]CC=CCC=O,422.6
C-C,N[C]=O + [CH2]C=CCC=O,313.7
C-C,[CH2]C(N)=O + [CH]=CCC=O,419.0
C-C,[CH]=CCC(N)=O + [CH2]C=O,403.2
C-C,[CH2]C=CCC(N)=O + [CH]=O,294.4
N-H,[NH]C(=O)CC=CCC=O + [H],478.9
C-H,NC(=O)[CH]C=CCC=O + [H],351.5
C-H,NC(=O)C[C]=CCC=O + [H],454.3
C-H,NC(=O)CC=[C]CC=O + [H],458.0
C-H,NC(=O)CC=C[CH]C=O + [H],342.7
C-H,NC(=O)CC=CC[C]=O + [H],377.4

CCc1cccc2ccc(CO)cc12

bond,radicals formed,enthalpy of homolysis (kJ/mol)
C-C,[CH3] + [CH2]c1cccc2ccc(CO)cc12,319.1
C-C,[CH2]C + OCc1ccc2ccc[c]c2c1,427.0
C-C,CCc1cccc2cc[c]cc12 + [CH2]O,416.6
C-O,[CH2]c1ccc2cccc(CC)c2c1 + [OH],337.3
C-H,[CH2]Cc1cccc2ccc(CO)cc12 + [H],426.9
C-H,C[CH]c1cccc2ccc(CO)cc12 + [H],365.8
C-H,CCc1[c]ccc2ccc(CO)cc12 + [H],470.7
C-H,CCc1c[c]cc2ccc(CO)cc12 + [H],471.3
C-H,CCc1cc[c]c2ccc(CO)cc12 + [H],473.8
C-H,CCc1cccc2[c]cc(CO)cc12 + [H],472.1
C-H,CCc1cccc2c[c]c(CO)cc12 + [H],473.7
C-H,CCc1cccc2ccc([CH]O)cc12 + [H],344.2
O-H,CCc1cccc2ccc(C[O])cc12 + [H],439.0
C-H,CCc1cccc2ccc(CO)[c]c12 + [H],467.9

O=CC=Cc1cccc(CCl)c1

bond,radicals formed,enthalpy of homolysis (kJ/mol)
C-C,[CH]=O + [CH]=Cc1cccc(CCl)c1,414.9
C-C,[CH]=CC=O + ClCc1c[c]ccc1,496.3
C-C,O=CC=Cc1c[c]ccc1 + [CH2]Cl,421.1
C-Cl,[CH2]c1cccc(C=CC=O)c1 + [Cl],298.1
C-H,O=[C]C=Cc1cccc(CCl)c1 + [H],378.8
C-H,O=C[C]=Cc1cccc(CCl)c1 + [H],471.2
C-H,O=CC=[C]c1cccc(CCl)c1 + [H],438.8
C-H,O=CC=Cc1[c]ccc(CCl)c1 + [H],472.2
C-H,O=CC=Cc1c[c]cc(CCl)c1 + [H],473.3
C-H,O=CC=Cc1cc[c]c(CCl)c1 + [H],475.1
C-H,O=CC=Cc1cccc([CH]Cl)c1 + [H],361.0
C-H,O=CC=Cc1[c]c(CCl)ccc1 + [H],472.6

CS(=O)(=O)c1cscc1Cc1ccccc1

bond,radicals formed,enthalpy of homolysis (kJ/mol)
C-S,[CH3] + O=[S](=O)c1cscc1Cc1ccccc1,308.3
C-S,C[S](=O)=O + [c]1cscc1Cc1ccccc1,367.1
C-C,CS(=O)(=O)c1[c]csc1 + [CH2]c1ccccc1,411.0
C-C,[CH2]c1cscc1S(C)(=O)=O + [c]1ccccc1,393.2
C-H,[CH2]S(=O)(=O)c1cscc1Cc1ccccc1 + [H],434.8
C-H,CS(=O)(=O)c1[c]scc1Cc1ccccc1 + [H],500.6
C-H,CS(=O)(=O)c1cs[c]c1Cc1ccccc1 + [H],493.5
C-H,CS(=O)(=O)c1cscc1[CH]c1ccccc1 + [H],354.4
C-H,CS(=O)(=O)c1cscc1Cc1[c]cccc1 + [H],475.5
C-H,CS(=O)(=O)c1cscc1Cc1c[c]ccc1 + [H],470.9
C-H,CS(=O)(=O)c1cscc1Cc1cc[c]cc1 + [H],472.6

CC(=O)Oc1cccc(C(=O)NCC(N)=O)c1

bond,radicals formed,enthalpy of homolysis (kJ/mol)
C-C,[CH3] + NC(=O)CNC(=O)c1cccc(O[C]=O)c1,393.9
C-O,C[C]=O + NC(=O)CNC(=O)c1cccc([O])c1,324.3
C-O,CC([O])=O + NC(=O)CNC(=O)c1c[c]ccc1,420.4
C-C,CC(=O)Oc1c[c]ccc1 + NC(=O)CN[C]=O,430.7
C-N,CC(=O)Oc1cccc([C]=O)c1 + [NH]CC(N)=O,403.8
C-N,CC(=O)Oc1cccc(C([NH])=O)c1 + [CH2]C(N)=O,390.7
C-C,[CH2]NC(=O)c1cccc(OC(C)=O)c1 + N[C]=O,342.9
C-N,CC(=O)Oc1cccc(C(=O)NC[C]=O)c1 + [NH2],427.2
C-H,[CH2]C(=O)Oc1cccc(C(=O)NCC(N)=O)c1 + [H],414.2
C-H,CC(=O)Oc1[c]ccc(C(=O)NCC(N)=O)c1 + [H],478.0
C-H,CC(=O)Oc1c[c]cc(C(=O)NCC(N)=O)c1 + [H],473.8
C-H,CC(=O)Oc1cc[c]c(C(=O)NCC(N)=O)c1 + [H],468.8
N-H,CC(=O)Oc1cccc(C(=O)[N]CC(N)=O)c1 + [H],449.8
C-H,CC(=O)Oc1cccc(C(=O)N[CH]C(N)=O)c1 + [H],355.0
N-H,CC(=O)Oc1cccc(C(=O)NCC([NH])=O)c1 + [H],480.4
C-H,CC(=O)Oc1[c]c(C(=O)NCC(N)=O)ccc1 + [H],462.9

CSC(N)C(=O)NCC(F)(F)F

bond,radicals formed,enthalpy of homolysis (kJ/mol)
C-S,[CH3] + NC([S])C(=O)NCC(F)(F)F,318.9
C-S,C[S] + N[CH]C(=O)NCC(F)(F)F,255.8
C-N,CS[CH]C(=O)NCC(F)(F)F + [NH2],320.8
C-C,CS[CH]N + O=[C]NCC(F)(F)F,338.0
C-N,CSC(N)[C]=O + [NH]CC(F)(F)F,417.5
C-N,CSC(N)C([NH])=O + [CH2]C(F)(F)F,408.0
C-C,[CH2]NC(=O)C(N)SC + F[C](F)F,389.0
C-F,CSC(N)C(=O)NC[C](F)F + [F],535.7
C-H,[CH2]SC(N)C(=O)NCC(F)(F)F + [H],399.7
C-H,CS[C](N)C(=O)NCC(F)(F)F + [H],330.6
N-H,CSC([NH])C(=O)NCC(F)(F)F + [H],417.7
N-H,CSC(N)C(=O)[N]CC(F)(F)F + [H],455.7
C-H,CSC(N)C(=O)N[CH]C(F)(F)F + [H],395.8

O=C(Br)C(=O)[N+](=O)[O-]

bond,radicals formed,enthalpy of homolysis (kJ/mol)
C-Br,O=[C]C(=O)[N+](=O)[O-] + [Br],238.7
C-N,O=[C]C(=O)Br + O=[N+][O-],174.6

CC(=O)CC(=O)OCN

bond,radicals formed,enthalpy of homolysis (kJ/mol)
C-C,[CH3] + NCOC(=O)C[C]=O,356.4
C-C,C[C]=O + [CH2]C(=O)OCN,326.8
C-C,[CH2]C(C)=O + NCO[C]=O,354.3
C-O,CC(=O)C[C]=O + NC[O],414.6
C-O,CC(=O)CC([O])=O + [CH2]N,369.2
C-N,[CH2]OC(=O)CC(C)=O + [NH2],380.7
C-H,[CH2]C(=O)CC(=O)OCN + [H],404.2
C-H,CC(=O)[CH]C(=O)OCN + [H],385.3
C-H,CC(=O)CC(=O)O[CH]N + [H],404.9
N-H,CC(=O)CC(=O)OC[NH] + [H],432.7